Computed enthalpies of isomers (gas phase, 298.15 K, machine-learned potential, ±0.01 eV)

C6H7NO4S:

{"isomer": "CS[C@H]1C(=O)NC(=O)[C@H]1C(=O)O", "relative_enthalpy_ev": 0.126}
{"isomer": "CS[C@H]1C(=O)NC(=O)[C@@H]1C(=O)O", "relative_enthalpy_ev": 0.000}

C6H9NO4:

{"isomer": "COCC(=O)/N=C/C(=O)OC", "relative_enthalpy_ev": 0.064}
{"isomer": "COCC(=O)/N=C\\C(=O)OC", "relative_enthalpy_ev": 0.000}

C11H11FO2S:

{"isomer": "CSC(=O)/C=C\\[C@H](O)c1ccc(F)cc1", "relative_enthalpy_ev": 0.024}
{"isomer": "CSC(=O)/C=C/[C@H](O)c1ccc(F)cc1", "relative_enthalpy_ev": 0.000}

C9H13F3O:

{"isomer": "CC(C)CC(=O)/C=C\\CC(F)(F)F", "relative_enthalpy_ev": 0.023}
{"isomer": "CC(C)CC(=O)/C=C/CC(F)(F)F", "relative_enthalpy_ev": 0.000}